Calculated enthalpies of isomers (isolated molecules, 298.15 K, ±0.013 eV)

**C12H14O4**

isomer	ΔH relative to the lowest isomer listed (eV)
COc1ccc([C@H]2COC(=O)[C@@H]2OC)cc1	0.000
COc1ccc([C@H]2COC(=O)[C@H]2OC)cc1	0.034

**C10H16BNO8S**

isomer	ΔH relative to the lowest isomer listed (eV)
CS(=O)(=O)[C@H]1OC[C@@H](B(O)OC(N)=O)[C@@H]1OC(=O)C1CC1	0.000
CS(=O)(=O)[C@H]1OC[C@H](B(O)OC(N)=O)[C@H]1OC(=O)C1CC1	0.007
CS(=O)(=O)[C@H]1OC[C@H](B(O)OC(N)=O)[C@@H]1OC(=O)C1CC1	0.024
CS(=O)(=O)[C@H]1OC[C@@H](B(O)OC(N)=O)[C@H]1OC(=O)C1CC1	0.119

**C7H4N12O2**

isomer	ΔH relative to the lowest isomer listed (eV)
O=C(Nc1cnnnc1)n1nnc(/C=N/c2nnno2)n1	0.000
O=C(Nc1cnnnc1)n1nnc(/C=N\c2nnno2)n1	0.023